Acidities (computed, isolated molecules, 298.15 K, from a machine-learned potential, ±0.02 eV)

CCC1CCCC(C(C)=O)O1:

ion formed: atom, deprotonation enthalpy (eV)
[CH2-]C(=O)C1CCCC(CC)O1: C, 15.837
CCC1CCC[C-](C(C)=O)O1: C, 15.933

CCCC(=O)c1cccc(C(=O)OC)c1:

CC[CH-]C(=O)c1cccc(C(=O)OC)c1: C, 15.447

CC(=NO)c1ccc(F)cc1:

CC(=N[O-])c1ccc(F)cc1: O, 15.268